**Enthalpies of isomers of C10H15N3, calculated (gas phase, 298.15 K, from a machine-learned potential, ±0.01 eV)**

| isomer | ΔH relative to the lowest isomer listed (eV) |
| --- | --- |
| C/N=C(\CCN)c1ccc(N)cc1 | 0.009 |
| C/N=C(/CCN)c1ccc(N)cc1 | 0.000 |